# Enthalpies of isomers of C12H22BN7O4 (calculated, gas phase, 298.15 K, from a machine-learned potential, ±1.4 kJ/mol)

isomer: relative enthalpy (kJ/mol)
C=CCN(CC(=O)N[C@@]1(CO)NCCC[C@H]1B(O)O)c1nnn[nH]1: 6
C=CCN(CC(=O)N[C@@]1(CO)NCCC[C@@H]1B(O)O)c1nnn[nH]1: 0